Acidities of CS(=O)(=O)c1ccccc1NC1CCNCC1, calculated (gas phase, 298.15 K, ±0.6 kcal/mol)

ion formed: atom | deprotonation enthalpy (kcal/mol)
- CS(=O)(=O)c1ccccc1[N-]C1CCNCC1: N | 349.0
- [CH2-]S(=O)(=O)c1ccccc1NC1CCNCC1: C | 361.9
- CS(=O)(=O)c1ccccc1NC1CC[N-]CC1: N | 380.0